Calculated bond strengths (isolated molecules, 298.15 K, some bonds left out, machine-learned potential, ±0.02 eV)

CS(=O)C=CC=O:

bond,radicals formed,bond dissociation enthalpy (eV)
C-S,[CH3] + O=CC=C[S]=O,2.213
C-S,C[S]=O + [CH]=CC=O,2.763
C-H,CS(=O)C=C[C]=O + [H],3.778
C-C,[CH]=CS(C)=O + [CH]=O,4.112
C-H,[CH2]S(=O)C=CC=O + [H],4.439
C-H,CS(=O)C=[C]C=O + [H],4.700
C-H,CS(=O)[C]=CC=O + [H],4.705

COC(=O)c1cccc(CCN)c1:

bond,radicals formed,bond dissociation enthalpy (eV)
C-C,[CH2]c1cccc(C(=O)OC)c1 + [CH2]N,3.096
C-N,[CH2]Cc1cccc(C(=O)OC)c1 + [NH2],3.764
C-O,[CH3] + NCCc1cccc(C([O])=O)c1,3.789
C-H,COC(=O)c1cccc([CH]CN)c1 + [H],3.888
C-H,COC(=O)c1cccc(C[CH]N)c1 + [H],3.996
C-H,[CH2]OC(=O)c1cccc(CCN)c1 + [H],4.298
N-H,COC(=O)c1cccc(CC[NH])c1 + [H],4.348
C-O,C[O] + NCCc1cccc([C]=O)c1,4.358
C-C,COC(=O)c1c[c]ccc1 + [CH2]CN,4.521
C-C,CO[C]=O + NCCc1c[c]ccc1,4.672
C-H,COC(=O)c1cc[c]c(CCN)c1 + [H],4.889
C-H,COC(=O)c1c[c]cc(CCN)c1 + [H],4.890
C-H,COC(=O)c1[c]c(CCN)ccc1 + [H],4.922
C-H,COC(=O)c1[c]ccc(CCN)c1 + [H],4.939

C#CC1CCCCC1OC(C)=O:

bond,radicals formed,bond dissociation enthalpy (eV)
C-H,C#C[C]1CCCCC1OC(C)=O + [H],3.837
C-O,C#CC1[CH]CCCC1 + CC([O])=O,3.951
C-C,C#CC1CCCCC1O[C]=O + [CH3],4.091
C-H,C#CC1CCCCC1OC([CH2])=O + [H],4.275
C-H,C#CC1CC[CH]CC1OC(C)=O + [H],4.311
C-H,C#CC1C[CH]CCC1OC(C)=O + [H],4.312
C-H,C#CC1CCCC[C]1OC(C)=O + [H],4.335
C-H,C#CC1[CH]CCCC1OC(C)=O + [H],4.340
C-O,C#CC1CCCCC1[O] + C[C]=O,4.357
C-H,C#CC1CCC[CH]C1OC(C)=O + [H],4.365
C-C,[C]#C + CC(=O)OC1[CH]CCCC1,5.411
C-H,[C]#CC1CCCCC1OC(C)=O + [H],5.765

CN(C)c1nc2ccc(C(C)(C)C)cc2[nH]1:

bond,radicals formed,bond dissociation enthalpy (eV)
C-N,[CH3] + C[N]c1nc2ccc(C(C)(C)C)cc2[nH]1,2.912
C-C,C[C](C)c1ccc2nc(N(C)C)[nH]c2c1 + [CH3],3.271
N-H,CN(C)C1=Nc2ccc(C(C)(C)C)cc2[N]1 + [H],3.550
C-H,[CH2]N(C)c1nc2ccc(C(C)(C)C)cc2[nH]1 + [H],3.949
C-C,CN(C)c1nc2cc[c]cc2[nH]1 + C[C](C)C,4.264
C-H,[CH2]C(C)(C)c1ccc2nc(N(C)C)[nH]c2c1 + [H],4.425
C-N,C[N]C + CC(C)(C)c1ccc2n[c][nH]c2c1,4.496
C-H,CN(C)c1nc2c[c]c(C(C)(C)C)cc2[nH]1 + [H],4.837
C-H,CN(C)c1nc2ccc(C(C)(C)C)[c]c2[nH]1 + [H],4.855
C-H,CN(C)c1nc2[c]cc(C(C)(C)C)cc2[nH]1 + [H],4.944

C=CC(OCC=CSC)S(C)=O:

bond,radicals formed,bond dissociation enthalpy (eV)
C-S,C=C[CH]OCC=CSC + C[S]=O,1.590
C-S,C=CC(OCC=CSC)[S]=O + [CH3],2.421
C-S,C=CC(OCC=C[S])S(C)=O + [CH3],2.922
C-O,C=C[CH]S(C)=O + CSC=CC[O],3.142
C-H,C=CC(O[CH]C=CSC)S(C)=O + [H],3.461
C-H,C=C[C](OCC=CSC)S(C)=O + [H],3.681
C-S,[CH]=CCOC(C=C)S(C)=O + C[S],3.721
C-H,[CH2]SC=CCOC(C=C)S(C)=O + [H],4.098
C-C,[CH]=C + CSC=CCO[CH]S(C)=O,4.292
C-C,[CH2]OC(C=C)S(C)=O + [CH]=CSC,4.330
C-H,[CH2]S(=O)C(C=C)OCC=CSC + [H],4.422
C-H,C=CC(OCC=[C]SC)S(C)=O + [H],4.458
C-H,C=[C]C(OCC=CSC)S(C)=O + [H],4.796
C-H,C=CC(OC[C]=CSC)S(C)=O + [H],4.799
C-H,[CH]=CC(OCC=CSC)S(C)=O + [H],4.886

O=C(Nc1cnc2c(n1)OCSC2)NC1CCCCO1:

bond,radicals formed,bond dissociation enthalpy (eV)
C-H,O=C(Nc1cnc2c(n1)OCS[CH]2)NC1CCCCO1 + [H],3.636
C-N,O=[C]NC1CCCCO1 + [NH]c1cnc2c(n1)OCSC2,3.731
C-H,O=C(Nc1cnc2c(n1)O[CH]SC2)NC1CCCCO1 + [H],3.986
C-N,[NH]C(=O)Nc1cnc2c(n1)OCSC2 + [CH]1CCCCO1,4.089
C-H,O=C(N[C]1CCCCO1)Nc1cnc2c(n1)OCSC2 + [H],4.138
C-H,O=C(Nc1cnc2c(n1)OCSC2)NC1CCC[CH]O1 + [H],4.148
C-N,O=[C]Nc1cnc2c(n1)OCSC2 + [NH]C1CCCCO1,4.182
C-H,O=C(Nc1cnc2c(n1)OCSC2)NC1C[CH]CCO1 + [H],4.291
C-H,O=C(Nc1cnc2c(n1)OCSC2)NC1[CH]CCCO1 + [H],4.336
C-H,O=C(Nc1cnc2c(n1)OCSC2)NC1CC[CH]CO1 + [H],4.349
N-H,O=C([N]c1cnc2c(n1)OCSC2)NC1CCCCO1 + [H],4.371
C-H,O=C(Nc1[c]nc2c(n1)OCSC2)NC1CCCCO1 + [H],4.707
C-N,[NH]C(=O)NC1CCCCO1 + [c]1cnc2c(n1)OCSC2,4.707
N-H,O=C([N]C1CCCCO1)Nc1cnc2c(n1)OCSC2 + [H],4.725

C#CC1CCCC(N[N+](=O)[O-])C1:

bond,radicals formed,bond dissociation enthalpy (eV)
N-N,C#CC1CCCC([NH])C1 + O=[N+][O-],2.216
C-H,C#C[C]1CCCC(N[N+](=O)[O-])C1 + [H],3.794
C-N,C#CC1C[CH]CCC1 + [NH][N+](=O)[O-],3.971
C-H,C#CC1CCC[C](N[N+](=O)[O-])C1 + [H],4.166
C-H,C#CC1C[CH]CC(N[N+](=O)[O-])C1 + [H],4.307
N-H,C#CC1CCCC([N][N+](=O)[O-])C1 + [H],4.336
C-H,C#CC1CC[CH]C(N[N+](=O)[O-])C1 + [H],4.339
C-H,C#CC1[CH]CCC(N[N+](=O)[O-])C1 + [H],4.356
C-H,C#CC1[CH]C(N[N+](=O)[O-])CCC1 + [H],4.391
C-C,[C]#C + O=[N+]([O-])NC1C[CH]CCC1,5.372
C-H,[C]#CC1CCCC(N[N+](=O)[O-])C1 + [H],5.785

C=CC(=O)OCc1ccc(C)cc1:

bond,radicals formed,bond dissociation enthalpy (eV)
C-O,C=CC([O])=O + [CH2]c1ccc(C)cc1,3.334
C-H,C=CC(=O)O[CH]c1ccc(C)cc1 + [H],3.726
C-H,[CH2]c1ccc(COC(=O)C=C)cc1 + [H],3.878
C-O,C=C[C]=O + Cc1ccc(C[O])cc1,4.330
C-C,[CH2]OC(=O)C=C + Cc1cc[c]cc1,4.417
C-C,C=CC(=O)OCc1cc[c]cc1 + [CH3],4.483
C-C,[CH]=C + Cc1ccc(CO[C]=O)cc1,4.525
C-H,C=[C]C(=O)OCc1ccc(C)cc1 + [H],4.867
C-H,[CH]=CC(=O)OCc1ccc(C)cc1 + [H],4.868
C-H,C=CC(=O)OCc1c[c]c(C)cc1 + [H],4.880
C-H,C=CC(=O)OCc1[c]cc(C)cc1 + [H],4.884